A distorted molecule: computed positions (Å) and forces (kJ/mol/Å, ±0.9); atoms in the order of the SMILES, hydrogens last

C[C@@H](O)C(=O)CCC(=O)O

Energy above the relaxed shape: 370.2 kJ/mol

atom x y z Fx Fy Fz
C1 -0.554 -1.399 2.161 -355.0 -407.2 -64.1
C2 -1.318 -0.475 1.175 372.3 -438.0 -10.4
O3 -2.276 0.098 1.851 -169.2 434.1 88.5
C4 -0.220 0.343 0.542 -652.7 800.6 227.9
O5 -0.522 1.661 0.594 178.2 -535.9 -26.6
C6 0.910 -0.155 -0.041 285.5 -49.7 -467.9
C7 1.539 0.703 -1.138 -790.5 302.4 69.7
C8 0.333 0.785 -2.386 1125.9 412.3 411.5
O9 -0.624 0.230 -2.331 -808.2 -421.0 -79.9
O10 0.848 1.718 -3.190 -344.8 -28.9 -339.3
H11 -0.011 -0.993 2.912 128.0 183.1 216.0
H12 -1.301 -2.208 2.653 101.1 225.1 -71.8
H13 0.053 -2.149 1.729 109.6 -34.6 -118.9
H14 -1.784 -1.141 0.468 32.1 -36.7 -98.8
H15 -2.072 1.049 1.647 -79.4 -32.6 54.5
H16 0.746 -1.070 -0.555 -84.8 -113.7 -18.4
H17 1.672 -0.428 0.562 211.7 -59.9 275.4
H18 2.375 0.458 -1.537 522.7 -221.6 -221.6
H19 1.602 1.765 -0.870 -2.0 -32.8 21.4
H20 0.105 1.735 -3.935 219.4 55.1 153.0